**Calculated reaction thermochemistry (isolated molecules, 298.15 K, from a machine-learned potential, ±0.03 eV)**

| reaction | type | reaction enthalpy (eV) |
| --- | --- | --- |
| CN(C=CCCO)CCF + methane, C ⇌ CCN(C)C=CCCO + fluoromethane, CF | exchange of groups with methane | 0.225 |
| CN(C=CCCO)CP(C)C + chlorine, ClCl ⇌ CN(C=CC(Cl)CO)CP(C)C + hydrogen chloride, Cl | chlorination of a saturated carbon | -1.396 |
| CN(C=CCCl)CCO + hydrogen bromide, Br ⇌ CN(CCO)CC(Br)CCl | addition of hydrogen bromide to the C=C bond | -0.504 |
| CN(C=CCF)Cc1ccc(N)cc1 + chlorine, ClCl ⇌ CN(C=CCF)Cc1ccc(N)cc1Cl + hydrogen chloride, Cl | chlorination of the aromatic ring | -1.288 |
| CN(C=CCO)CC1CC1 + chlorine, ClCl ⇌ CN(C=CCO)CC1(Cl)CC1 + hydrogen chloride, Cl | chlorination of a saturated carbon | -1.281 |
| CN(C=CCO)CCCl + bromine, BrBr ⇌ CN(CCCl)C(Br)C(Br)CO | addition of bromine to the C=C bond | -1.208 |